Geometry and vibrations, computed (isolated molecules, Å, at the energy minimum)

**C=CC/C(CSC)=N\C, C7H13NS**

22
C7H13NS
H -1.94 -0.14 -0.44
S 0.57 -0.52 2.69
H 0.14 -2.48 -3.07
C -0.50 1.76 -1.38
H 0.01 2.56 -1.91
C 0.72 1.26 2.92
H 1.76 1.57 2.86
C 1.14 -0.63 0.97
C -1.09 -0.80 -0.26
C -0.94 -1.74 -1.42
C 0.10 -1.77 -2.25
H 2.11 -0.14 0.87
H 0.34 1.48 3.92
H 1.24 -1.69 0.77
H 0.13 1.80 2.18
H -0.91 1.06 -2.11
H 0.94 -1.10 -2.14
H -1.33 2.21 -0.82
N 0.45 1.14 -0.46
H -1.34 -1.38 0.64
C 0.15 -0.00 0.03
H -1.76 -2.43 -1.58

Vibrational wavenumbers, cm⁻¹: 44, 54, 72, 89, 121, 132, 162, 179, 257, 310, 328, 390, 474, 537, 573, 691, 722, 755, 826, 874, 935, 943, 960, 982, 993, 1022, 1062, 1082, 1105, 1139, 1169, 1224, 1248, 1299, 1325, 1360, 1366, 1433, 1453, 1457, 1471, 1483, 1489, 1499, 1524, 1687, 1713, 3018, 3042, 3048, 3060, 3078, 3087, 3127, 3130, 3140, 3142, 3151, 3158, 3238
Zero-point energy: 5.110 eV
Entropy at 298.15 K (vibrations below 60 cm^-1 counted as 60): 451.0 J/(mol K)
Rotational constants (GHz): 2.075, 0.869, 0.701

**C=CC/C(F)=N/C, C5H8FN**

15
C5H8FN
H -0.63 -1.89 1.29
N 0.01 1.21 -1.05
H 0.50 -1.40 3.38
H 1.74 -0.31 0.07
H -0.58 2.60 -2.47
C 0.81 -0.86 -0.04
F -1.32 -0.65 -1.02
C -1.04 1.95 -1.73
C 0.29 -1.32 1.29
H 1.00 -1.73 -0.68
C 0.90 -1.05 2.44
H -1.78 1.32 -2.21
H 1.82 -0.48 2.47
H -1.54 2.59 -1.00
C -0.17 0.02 -0.75

Vibrational wavenumbers, cm⁻¹: 52, 60, 82, 165, 271, 299, 393, 417, 572, 613, 736, 830, 924, 944, 954, 1020, 1034, 1131, 1133, 1170, 1217, 1259, 1322, 1336, 1447, 1459, 1475, 1503, 1514, 1696, 1802, 3044, 3047, 3121, 3136, 3137, 3148, 3173, 3242
Zero-point energy: 3.340 eV
Entropy at 298.15 K (vibrations below 60 cm^-1 counted as 60): 376.5 J/(mol K)
Rotational constants (GHz): 5.758, 1.430, 1.292

**C=CC/C(N)=N/C, C5H10N2**

17
C5H10N2
H 1.06 -2.31 -1.91
N 0.65 -1.06 0.46
H -1.02 2.05 3.05
H -0.19 1.80 -1.00
C -0.33 1.91 2.23
C 0.16 1.25 -0.13
C -0.75 1.48 1.04
H -0.22 -2.10 -3.10
H 0.71 2.15 2.41
C 0.04 -1.94 -2.06
H 1.17 1.59 0.11
H -0.63 -2.56 -1.45
H -1.80 1.25 0.89
N -0.07 -0.53 -1.74
H 0.52 -0.73 1.40
C 0.21 -0.20 -0.54
H 0.48 -2.04 0.33

Vibrational wavenumbers, cm⁻¹: 53, 90, 177, 193, 285, 319, 371, 431, 460, 504, 563, 634, 727, 876, 926, 944, 954, 1028, 1039, 1096, 1112, 1134, 1196, 1255, 1306, 1326, 1371, 1435, 1456, 1479, 1501, 1519, 1651, 1689, 1730, 2978, 3036, 3047, 3121, 3129, 3140, 3154, 3235, 3581, 3695
Zero-point energy: 4.026 eV
Entropy at 298.15 K (vibrations below 60 cm^-1 counted as 60): 370.0 J/(mol K)
Rotational constants (GHz): 7.241, 1.379, 1.249

**C=CC/C(N)=N\C, C5H10N2**

17
C5H10N2
H -1.71 -0.74 -0.46
C -1.59 -1.20 0.51
H -0.35 -1.58 2.15
H 1.05 0.39 1.35
H -2.44 -1.70 0.94
H 0.85 -0.56 -2.63
C -0.43 -1.13 1.17
H 0.71 2.53 0.49
N 1.14 -0.81 -1.70
H -0.65 3.00 -0.52
H 1.65 -1.13 0.74
N 0.24 1.21 -1.09
C -0.15 2.15 -0.06
C 0.81 -0.44 0.68
C 0.69 0.08 -0.73
H 1.03 -1.78 -1.49
H -0.85 1.71 0.67

Vibrational wavenumbers, cm⁻¹: 65, 93, 134, 172, 266, 308, 390, 442, 469, 548, 584, 619, 720, 842, 939, 946, 963, 1021, 1024, 1090, 1112, 1142, 1181, 1250, 1326, 1331, 1402, 1442, 1454, 1486, 1505, 1523, 1637, 1689, 1733, 3004, 3046, 3064, 3085, 3124, 3142, 3159, 3238, 3559, 3676
Zero-point energy: 4.026 eV
Entropy at 298.15 K (vibrations below 60 cm^-1 counted as 60): 371.8 J/(mol K)
Rotational constants (GHz): 3.204, 2.311, 1.739

**C=CCC/C(=N/C)B(O)O, C6H12BNO2**

22
C6H12BNO2
H -1.61 2.70 -1.57
H 0.86 -1.24 -1.67
C 0.50 -0.76 0.41
N -0.12 -1.17 1.44
C -1.73 1.68 -1.22
C 0.08 -1.37 -0.91
H 0.56 -1.38 3.39
C -1.12 0.66 -1.83
H 0.96 0.20 2.70
O 1.40 1.61 -0.11
H -1.58 -1.36 -2.28
H -0.06 -2.44 -0.75
C -1.24 -0.78 -1.42
B 1.63 0.37 0.40
H 3.47 0.80 0.78
C 0.20 -0.59 2.73
H -0.71 -0.19 3.17
H -2.37 1.52 -0.37
H 0.50 1.72 -0.43
O 2.87 0.06 0.86
H -0.48 0.86 -2.68
H -1.99 -0.88 -0.63

Vibrational wavenumbers, cm⁻¹: 41, 48, 113, 125, 127, 163, 174, 226, 248, 293, 360, 422, 428, 506, 589, 636, 655, 681, 691, 713, 849, 924, 947, 949, 1018, 1028, 1036, 1040, 1084, 1109, 1119, 1151, 1191, 1235, 1252, 1324, 1346, 1362, 1383, 1424, 1447, 1457, 1484, 1484, 1495, 1511, 1686, 1688, 3003, 3034, 3038, 3090, 3094, 3102, 3112, 3132, 3143, 3232, 3759, 3836
Zero-point energy: 5.011 eV
Entropy at 298.15 K (vibrations below 60 cm^-1 counted as 60): 443.2 J/(mol K)
Rotational constants (GHz): 1.632, 0.967, 0.815

**C=CCC/C(=N\C)B(O)O, C6H12BNO2**

22
C6H12BNO2
B 1.73 -0.76 0.84
H -1.72 -0.48 1.38
N 0.45 1.22 1.27
H -1.66 1.55 1.46
C -1.45 -0.43 -0.77
C 0.14 0.01 -2.65
H -0.74 2.74 0.53
C -0.71 2.07 1.40
H -1.66 0.64 -0.86
H -0.22 -1.89 -1.86
H 2.60 0.85 1.25
H -0.59 2.70 2.28
H -0.78 -1.82 0.74
C -0.47 -0.84 -1.82
C 0.34 -0.02 0.95
H -0.08 1.07 -2.61
H 0.85 -0.33 -3.38
H -2.40 -0.96 -0.92
O 2.87 -0.05 1.05
H 2.67 -2.42 0.51
O 1.77 -2.09 0.55
C -0.95 -0.75 0.65

Vibrational wavenumbers, cm⁻¹: 42, 54, 80, 91, 114, 175, 183, 235, 296, 351, 384, 425, 438, 488, 542, 602, 651, 684, 727, 750, 857, 917, 936, 957, 1003, 1015, 1029, 1033, 1078, 1104, 1129, 1133, 1192, 1226, 1255, 1323, 1352, 1364, 1419, 1440, 1459, 1460, 1482, 1494, 1502, 1519, 1669, 1695, 3027, 3033, 3053, 3082, 3097, 3103, 3118, 3141, 3152, 3235, 3722, 3856
Zero-point energy: 5.020 eV
Entropy at 298.15 K (vibrations below 60 cm^-1 counted as 60): 445.7 J/(mol K)
Rotational constants (GHz): 1.340, 1.134, 0.817